Calculated positions (Å), displacements from the relaxed shape (Å), forces (eV/Å, ±0.009) and work on the way back, half of force times distance (eV), a distorted molecule. Atoms in the order of the SMILES, hydrogens last

# CC[C@](N)(C#N)Cc1ccc(OC)cc1

atom x y z dx dy dz Fx Fy Fz work
C1 3.773 -1.810 -1.679 -0.036 0.029 -0.015 1.399 -2.120 2.074 0.071
C2 2.390 -2.236 -1.264 0.001 -0.028 0.000 -0.385 2.032 0.923 0.029
C3 1.532 -1.002 -0.746 -0.017 0.027 0.014 0.913 -1.256 -0.695 0.030
N4 1.449 -0.035 -1.813 0.011 -0.012 -0.006 -0.525 0.334 -0.062 0.005
C5 2.222 -0.468 0.455 0.026 0.020 -0.010 -0.465 -0.184 0.041 0.008
N6 2.746 -0.080 1.410 0.034 -0.016 0.000 0.128 0.089 0.056 -0.001
C7 0.127 -1.519 -0.407 -0.011 0.008 -0.015 0.329 -0.431 0.315 0.006
C8 -0.806 -0.461 0.033 0.000 -0.021 -0.009 -0.501 0.539 0.019 0.006
C9 -0.840 -0.040 1.364 0.013 -0.032 0.001 -0.433 0.234 -1.336 0.007
C10 -1.670 0.985 1.725 0.038 -0.031 -0.040 -1.235 1.626 1.057 0.070
C11 -2.531 1.637 0.792 0.006 0.011 -0.035 0.511 -0.437 1.583 0.029
O12 -3.420 2.621 1.114 -0.008 -0.005 0.006 0.026 0.107 0.267 0.000
C13 -3.491 3.063 2.483 -0.012 0.003 0.030 0.000 -1.337 -1.001 0.017
C14 -2.506 1.205 -0.511 -0.002 0.001 -0.008 0.045 -0.013 -0.631 -0.002
C15 -1.648 0.180 -0.882 0.001 -0.004 0.002 0.189 -0.175 0.404 -0.001
H16 4.363 -2.726 -1.922 0.001 0.003 0.035 -0.395 0.676 -0.089 0.001
H17 4.317 -1.381 -0.816 -0.026 -0.011 0.022 -0.275 0.072 -0.450 0.002
H18 3.814 -1.164 -2.494 -0.006 -0.005 0.021 -0.097 1.073 -1.348 0.017
H19 1.871 -2.600 -2.111 0.018 0.025 0.007 -0.699 -0.619 -0.708 0.017
H20 2.396 -2.942 -0.447 -0.014 0.026 0.034 0.164 -0.427 0.006 0.007
H21 2.335 0.396 -2.003 -0.010 0.024 0.015 0.422 -0.004 -0.042 0.002
H22 0.842 0.718 -1.517 -0.004 -0.019 -0.024 -0.177 0.111 -0.078 0.000
H23 0.243 -2.257 0.396 0.003 0.019 0.002 -0.051 0.002 -0.210 0.000
H24 -0.280 -2.018 -1.288 -0.028 0.005 -0.007 0.241 -0.025 -0.019 0.003
H25 -0.224 -0.485 2.090 -0.014 -0.015 -0.012 0.692 -0.527 0.749 0.005
H26 -1.672 1.307 2.785 0.043 -0.015 -0.015 -0.055 -0.207 -0.824 -0.007
H27 -4.239 3.810 2.519 -0.002 -0.025 0.040 -0.763 0.609 -0.111 0.009
H28 -2.567 3.489 2.768 -0.043 0.018 -0.015 1.051 0.363 0.445 0.023
H29 -3.761 2.235 3.135 0.009 -0.008 0.019 0.035 -0.024 0.076 -0.001
H30 -3.139 1.677 -1.246 0.019 -0.007 -0.030 -0.117 0.032 -0.017 0.001
H31 -1.645 -0.145 -1.903 -0.012 -0.007 0.014 0.033 -0.115 -0.395 0.003

Sum of the work: 0.353 eV. Energy above the relaxed shape: 0.352 eV